**Calculated electron affinities of radicals (gas phase, 298.15 K, from a machine-learned potential, ±0.7 kcal/mol)**

radical	anion	electron affinity (kcal/mol)
[C]#CCCOC1CCC1	[C-]#CCCOC1CCC1	69.4
[C]#CCCOc1ccnnc1	[C-]#CCCOc1ccnnc1	78.6
[C]#CCNS(=O)(=O)c1nc(NC(C)=O)cc(C)c1C=NO	[C-]#CCNS(=O)(=O)c1nc(NC(C)=O)cc(C)c1C=NO	97.5
C#CC[N]S(=O)(=O)c1nc(NC(C)=O)cc(C)c1C=NO	C#CC[N-]S(=O)(=O)c1nc(NC(C)=O)cc(C)c1C=NO	86.7
C#CCNS(=O)(=O)c1nc(NC([CH2])=O)cc(C)c1C=NO	C#CCNS(=O)(=O)c1nc(NC([CH2-])=O)cc(C)c1C=NO	60.4
C#CCNS(=O)(=O)c1nc(NC(C)=O)cc(C)c1C=N[O]	C#CCNS(=O)(=O)c1nc(NC(C)=O)cc(C)c1C=N[O-]	60.2
[C]#CCOC(=O)C1SCC2C(CCN2B(O)O)S1	[C-]#CCOC(=O)C1SCC2C(CCN2B(O)O)S1	78.0
C#CCOC(=O)[C]1SCC2C(CCN2B(O)O)S1	C#CCOC(=O)[C-]1SCC2C(CCN2B(O)O)S1	50.3
C#CCOC(=O)C1SCC2C(CCN2B([O])O)S1	C#CCOC(=O)C1SCC2C(CCN2B([O-])O)S1	75.4
[C]#CCOC1(OC)CCc2cc(C(F)(F)F)c(N)cc2S1	[C-]#CCOC1(OC)CCc2cc(C(F)(F)F)c(N)cc2S1	79.8
C#CCOC1(OC)CCc2cc(C(F)(F)F)c([NH])cc2S1	C#CCOC1(OC)CCc2cc(C(F)(F)F)c([NH-])cc2S1	53.2
[C]#CCOC1CCCC1B(O)O	[C-]#CCOC1CCCC1B(O)O	89.7
C#CCOC1CCCC1B([O])O	C#CCOC1CCCC1B([O-])O	71.4
[C]#CCOCC(C)(C)c1c(CN)nnc2cnncc12	[C-]#CCOCC(C)(C)c1c(CN)nnc2cnncc12	90.2
C#CCOCC(C)(C)c1c(C[NH])nnc2cnncc12	C#CCOCC(C)(C)c1c(C[NH-])nnc2cnncc12	42.1
[C]#CCOc1ccc(COc2c(O)cccc2CN)cc1	[C-]#CCOc1ccc(COc2c(O)cccc2CN)cc1	83.1
C#CCOc1ccc(COc2c([O])cccc2CN)cc1	C#CCOc1ccc(COc2c([O-])cccc2CN)cc1	58.4
C#CCOc1ccc(COc2c(O)cccc2C[NH])cc1	C#CCOc1ccc(COc2c(O)cccc2C[NH-])cc1	30.0
[C]#CCOc1ccn[nH]1	[C-]#CCOc1ccn[nH]1	86.6
C#CCOC1=CC=N[N]1	C#CCOc1ccn[n-]1	63.0
[C]#CCOc1nc(CC(C(N)=O)C2(CN)CSCN2)c(CN)[nH]1	[C-]#CCOc1nc(CC(C(N)=O)C2(CN)CSCN2)c(CN)[nH]1	90.7
C#CCOc1nc(C[C](C(N)=O)C2(CN)CSCN2)c(CN)[nH]1	C#CCOc1nc(C[C-](C(N)=O)C2(CN)CSCN2)c(CN)[nH]1	43.3
C#CCOc1nc(CC(C([NH])=O)C2(CN)CSCN2)c(CN)[nH]1	C#CCOc1nc(CC(C([NH-])=O)C2(CN)CSCN2)c(CN)[nH]1	77.0
C#CCOC1=NC(CC(C(N)=O)C2(CN)CSCN2)=C(CN)[N]1	C#CCOc1nc(CC(C(N)=O)C2(CN)CSCN2)c(CN)[n-]1	67.9